**Calculated conformers (isolated molecules, atoms numbered as in the SMILES, hydrogens last, ±0.1 kcal/mol)**

N#CCC=C=CC(F)(F)F:

conformer	shape	ΔE (kcal/mol)
1	C2-C3-C4-C5 -125°; C5-C6-C7-F8 -119°	0.00
2	C2-C3-C4-C5 125°; C5-C6-C7-F8 2°	0.35
3	C2-C3-C4-C5 120°; C5-C6-C7-F8 60°	1.38

14
N#CCC=C=CC(F)(F)F conformer 1, 0.00 kcal/mol
N -3.120 -1.674 -2.364
C -2.576 -0.948 -1.649
C -1.866 -0.024 -0.760
C -0.392 0.021 -1.079
C 0.528 -0.208 -0.184
C 1.442 -0.425 0.723
C 1.997 0.679 1.566
F 3.314 0.810 1.376
F 1.431 1.855 1.305
F 1.816 0.422 2.867
H -2.023 -0.332 0.271
H -2.303 0.967 -0.884
H -0.101 0.266 -2.093
H 1.854 -1.408 0.904

14
N#CCC=C=CC(F)(F)F conformer 2, 0.35 kcal/mol
N 3.247 -0.974 1.966
C 2.128 -1.135 1.728
C 0.703 -1.322 1.448
C 0.005 0.000 1.247
C -0.692 0.274 0.180
C -1.384 0.540 -0.894
C -0.768 1.182 -2.097
F 0.534 1.404 -1.948
F -0.930 0.412 -3.181
F -1.356 2.355 -2.363
H 0.263 -1.855 2.291
H 0.593 -1.947 0.564
H 0.098 0.744 2.029
H -2.441 0.323 -0.970

14
N#CCC=C=CC(F)(F)F conformer 3, 1.38 kcal/mol
N -3.178 1.472 2.344
C -2.281 1.501 1.617
C -1.127 1.522 0.713
C -0.147 0.428 1.060
C 0.185 -0.514 0.222
C 0.524 -1.448 -0.627
C 1.684 -1.268 -1.562
F 2.836 -1.082 -0.912
F 1.522 -0.217 -2.373
F 1.827 -2.350 -2.332
H -0.646 2.496 0.799
H -1.476 1.410 -0.311
H 0.286 0.436 2.053
H -0.008 -2.386 -0.691

N#CCC=C=CC1CCC1:

conformer	shape	ΔE (kcal/mol)
1	C2-C3-C4-C5 -124°; C5-C6-C7-C8 -128°	0.00
2	C2-C3-C4-C5 -122°; C5-C6-C7-C8 129°	0.10
3	C2-C3-C4-C5 120°; C5-C6-C7-C8 131°	1.16
4	C2-C3-C4-C5 124°; C5-C6-C7-C8 132°	1.16

N#CCC=C=C[C@@H]1CO1:

conformer	shape	ΔE (kcal/mol)
1	C2-C3-C4-C5 122°; C5-C6-C7-C8 -153°	0.00
2	C2-C3-C4-C5 122°; C5-C6-C7-C8 -152°	0.21
3	C2-C3-C4-C5 124°; C5-C6-C7-C8 65°	1.09
4	C2-C3-C4-C5 -120°; C5-C6-C7-C8 -24°	1.30
5	C2-C3-C4-C5 120°; C5-C6-C7-C8 -23°	1.52

16
N#CCC=C=C[C@@H]1CO1 conformer 1, 0.00 kcal/mol
N -1.781 2.412 3.239
C -1.933 1.986 2.175
C -2.110 1.458 0.820
C -0.833 1.549 0.018
C -0.258 0.503 -0.512
C 0.325 -0.551 -1.026
C 1.355 -1.328 -0.305
C 2.375 -2.074 -1.044
O 1.266 -2.749 -0.452
H -2.441 0.424 0.885
H -2.901 2.033 0.337
H -0.399 2.533 -0.115
H 0.056 -0.893 -2.019
H 1.583 -0.994 0.700
H 3.333 -2.265 -0.578
H 2.365 -2.043 -2.126

16
N#CCC=C=C[C@@H]1CO1 conformer 2, 0.21 kcal/mol
N -2.694 3.857 0.749
C -2.347 2.890 0.221
C -1.888 1.672 -0.452
C -0.381 1.612 -0.521
C 0.310 0.630 -0.005
C 0.986 -0.366 0.510
C 1.314 -1.593 -0.245
C 1.499 -2.869 0.451
O 2.623 -2.124 -0.015
H -2.275 0.807 0.083
H -2.315 1.663 -1.456
H 0.127 2.430 -1.018
H 1.345 -0.307 1.531
H 1.000 -1.610 -1.282
H 1.309 -3.794 -0.077
H 1.386 -2.899 1.527

16
N#CCC=C=C[C@@H]1CO1 conformer 3, 1.09 kcal/mol
N 2.479 1.162 -3.831
C 1.565 0.923 -3.166
C 0.415 0.601 -2.317
C 0.813 -0.260 -1.142
C 0.579 0.088 0.094
C 0.318 0.449 1.325
C -0.952 0.112 2.017
C -1.319 -1.276 2.317
O -1.941 -0.559 1.249
H -0.321 0.082 -2.930
H -0.037 1.527 -1.968
H 1.301 -1.202 -1.359
H 1.050 1.019 1.884
H -1.342 0.888 2.666
H -1.963 -1.492 3.160
H -0.646 -2.062 2.002

16
N#CCC=C=C[C@@H]1CO1 conformer 4, 1.30 kcal/mol
N -1.238 2.496 2.661
C -1.272 2.248 1.533
C -1.324 1.903 0.109
C -1.554 0.423 -0.086
C -0.708 -0.337 -0.728
C 0.164 -1.082 -1.358
C 1.304 -1.746 -0.674
C 1.837 -1.249 0.589
O 2.533 -1.009 -0.638
H -2.129 2.479 -0.348
H -0.389 2.204 -0.359
H -2.456 -0.003 0.336
H 0.071 -1.224 -2.428
H 1.442 -2.794 -0.914
H 2.329 -1.936 1.265
H 1.388 -0.373 1.039

N#CCC=C=CO:

conformer	shape	ΔE (kcal/mol)
1	C2-C3-C4-C5 122°; C5-C6-O7-H12 -1°	0.00
2	C2-C3-C4-C5 124°; C5-C6-O7-H12 1°	0.26
3	C2-C3-C4-C5 122°; C5-C6-O7-H12 178°	1.87

12
N#CCC=C=CO conformer 1, 0.00 kcal/mol
N -3.061 0.486 -1.613
C -2.101 0.836 -1.073
C -0.885 1.252 -0.369
C -0.465 0.225 0.657
C 0.704 -0.363 0.640
C 1.877 -0.945 0.622
O 2.180 -2.117 -0.012
H -0.090 1.406 -1.096
H -1.089 2.207 0.116
H -1.189 -0.009 1.429
H 2.733 -0.527 1.132
H 1.384 -2.451 -0.435

12
N#CCC=C=CO conformer 2, 0.26 kcal/mol
N -1.644 -3.127 -1.083
C -1.461 -1.997 -0.929
C -1.229 -0.567 -0.710
C -0.408 -0.323 0.535
C 0.713 0.352 0.528
C 1.844 1.012 0.516
O 1.990 2.360 0.686
H -2.202 -0.081 -0.624
H -0.723 -0.153 -1.581
H -0.795 -0.740 1.459
H 2.792 0.517 0.366
H 1.124 2.746 0.837

12
N#CCC=C=CO conformer 3, 1.87 kcal/mol
N -1.628 -0.946 -3.202
C -1.033 -0.284 -2.464
C -0.299 0.550 -1.508
C -0.778 0.320 -0.094
C 0.013 -0.076 0.868
C 0.802 -0.520 1.814
O 1.523 0.320 2.621
H 0.763 0.328 -1.587
H -0.448 1.593 -1.791
H -1.828 0.507 0.100
H 0.907 -1.582 1.989
H 2.006 -0.210 3.256

N#CCC=C=C[SiH3]:

conformer	shape	ΔE (kcal/mol)
1	C2-C3-C4-C5 -123°	0.00
2	C2-C3-C4-C5 122°	0.00
3	C2-C3-C4-C5 124°	1.01

14
N#CCC=C=C[SiH3] conformer 1, 0.00 kcal/mol
N -3.414 -1.842 -1.942
C -2.320 -1.596 -1.661
C -0.936 -1.299 -1.282
C -0.831 -0.863 0.159
C -0.298 0.280 0.510
C 0.289 1.398 0.851
Si 2.122 1.458 1.162
H -0.344 -2.200 -1.449
H -0.552 -0.522 -1.940
H -1.216 -1.532 0.918
H -0.321 2.292 0.947
H 2.675 0.111 0.941
H 2.389 1.895 2.545
H 2.756 2.420 0.240

14
N#CCC=C=C[SiH3] conformer 2, 0.00 kcal/mol
N -1.411 3.419 1.064
C -0.777 2.815 0.309
C 0.042 2.047 -0.633
C 0.879 1.009 0.075
C 0.798 -0.267 -0.203
C 0.670 -1.544 -0.451
Si -0.543 -2.585 0.504
H 0.677 2.750 -1.172
H -0.614 1.569 -1.358
H 1.570 1.351 0.835
H 1.293 -1.984 -1.225
H -1.240 -1.716 1.466
H 0.169 -3.665 1.213
H -1.513 -3.199 -0.423

14
N#CCC=C=C[SiH3] conformer 3, 1.01 kcal/mol
N -2.563 -0.216 -2.898
C -2.356 0.028 -1.787
C -2.090 0.313 -0.375
C -1.125 -0.684 0.222
C -0.008 -0.324 0.799
C 1.135 0.038 1.320
Si 2.681 0.150 0.277
H -1.690 1.321 -0.290
H -3.042 0.287 0.156
H -1.392 -1.732 0.173
H 1.169 0.269 2.380
H 3.791 0.599 1.136
H 2.484 1.119 -0.816
H 3.006 -1.167 -0.298

N#CCC=C=Cc1ccco1:

conformer	shape	ΔE (kcal/mol)
1	C2-C3-C4-C5 -122°; C5-C6-C7-C8 -180°	0.00
2	C2-C3-C4-C5 -121°; C5-C6-C7-C8 -1°	0.52
3	C2-C3-C4-C5 -123°; C5-C6-C7-C8 -1°	0.73

18
N#CCC=C=Cc1ccco1 conformer 1, 0.00 kcal/mol
N -3.172 -1.915 -3.870
C -2.491 -1.892 -2.936
C -1.642 -1.845 -1.744
C -1.856 -0.572 -0.958
C -0.889 0.262 -0.690
C 0.091 1.097 -0.429
C 0.946 1.024 0.736
C 1.986 1.803 1.143
C 2.448 1.243 2.374
C 1.656 0.172 2.617
O 0.733 0.020 1.630
H -1.880 -2.712 -1.127
H -0.601 -1.928 -2.050
H -2.861 -0.371 -0.607
H 0.292 1.909 -1.116
H 2.369 2.666 0.627
H 3.257 1.590 2.991
H 1.616 -0.552 3.409

18
N#CCC=C=Cc1ccco1 conformer 2, 0.52 kcal/mol
N -0.188 4.336 -1.036
C 0.634 3.539 -0.880
C 1.661 2.509 -0.701
C 1.281 1.230 -1.411
C 1.140 0.092 -0.788
C 0.978 -1.042 -0.146
C -0.284 -1.473 0.422
C -1.531 -0.929 0.487
C -2.339 -1.869 1.196
C -1.526 -2.908 1.506
O -0.268 -2.687 1.043
H 2.601 2.899 -1.094
H 1.793 2.325 0.363
H 1.117 1.290 -2.481
H 1.818 -1.716 -0.024
H -1.826 0.022 0.080
H -3.382 -1.783 1.440
H -1.679 -3.835 2.026

18
N#CCC=C=Cc1ccco1 conformer 3, 0.73 kcal/mol
N -2.059 -4.938 0.106
C -1.284 -4.082 0.082
C -0.309 -2.988 0.070
C -0.794 -1.801 0.870
C -0.922 -0.609 0.355
C -1.044 0.584 -0.179
C 0.014 1.575 -0.216
C 1.301 1.613 0.230
C 1.811 2.897 -0.132
C 0.800 3.540 -0.767
O -0.304 2.751 -0.828
H 0.625 -3.368 0.486
H -0.121 -2.695 -0.961
H -1.039 -1.974 1.912
H -1.989 0.873 -0.625
H 1.811 0.823 0.751
H 2.795 3.288 0.056
H 0.708 4.512 -1.212